Bonds broken and formed, computed (isolated molecules, 298.15 K, bond dissociation enthalpies in kJ/mol, ±2 kJ/mol)

CCc1coc(N(C)C)n1 + C -> Cc1coc(N(C)C)n1 + CC: ΔH 10.6 kJ/mol
  broken: C-C in CCc1coc(N(C)C)n1 460.8, C-H in C 438.0
  formed: C-C in Cc1coc(N(C)C)n1 465.4, C-H in CC 422.8